Bond strengths (calculated, isolated molecules, 298.15 K, from a machine-learned potential, ±0.02 eV)

C=CCC=Cc1cccc(OC)c1

{"bond": "C-C", "radicals_formed": "[CH]=C + [CH2]C=Cc1cccc(OC)c1", "bond_dissociation_enthalpy_ev": 3.523}
{"bond": "C-C", "radicals_formed": "[CH2]C=C + [CH]=Cc1cccc(OC)c1", "bond_dissociation_enthalpy_ev": 3.736}
{"bond": "C-C", "radicals_formed": "[CH]=CCC=C + COc1c[c]ccc1", "bond_dissociation_enthalpy_ev": 5.059}
{"bond": "C-O", "radicals_formed": "C=CCC=Cc1c[c]ccc1 + C[O]", "bond_dissociation_enthalpy_ev": 4.414}
{"bond": "C-O", "radicals_formed": "C=CCC=Cc1cccc([O])c1 + [CH3]", "bond_dissociation_enthalpy_ev": 2.836}
{"bond": "C-H", "radicals_formed": "[CH]=CCC=Cc1cccc(OC)c1 + [H]", "bond_dissociation_enthalpy_ev": 4.837}
{"bond": "C-H", "radicals_formed": "C=[C]CC=Cc1cccc(OC)c1 + [H]", "bond_dissociation_enthalpy_ev": 4.688}
{"bond": "C-H", "radicals_formed": "C=C[CH]C=Cc1cccc(OC)c1 + [H]", "bond_dissociation_enthalpy_ev": 3.131}
{"bond": "C-H", "radicals_formed": "C=CC[C]=Cc1cccc(OC)c1 + [H]", "bond_dissociation_enthalpy_ev": 4.699}
{"bond": "C-H", "radicals_formed": "C=CCC=[C]c1cccc(OC)c1 + [H]", "bond_dissociation_enthalpy_ev": 4.518}
{"bond": "C-H", "radicals_formed": "C=CCC=Cc1[c]ccc(OC)c1 + [H]", "bond_dissociation_enthalpy_ev": 4.908}
{"bond": "C-H", "radicals_formed": "C=CCC=Cc1c[c]cc(OC)c1 + [H]", "bond_dissociation_enthalpy_ev": 4.876}
{"bond": "C-H", "radicals_formed": "C=CCC=Cc1cc[c]c(OC)c1 + [H]", "bond_dissociation_enthalpy_ev": 4.902}
{"bond": "C-H", "radicals_formed": "[CH2]Oc1cccc(C=CCC=C)c1 + [H]", "bond_dissociation_enthalpy_ev": 4.230}
{"bond": "C-H", "radicals_formed": "C=CCC=Cc1[c]c(OC)ccc1 + [H]", "bond_dissociation_enthalpy_ev": 4.859}

COC(=O)c1ccccc1F

{"bond": "C-O", "radicals_formed": "[CH3] + [O]C(=O)c1ccccc1F", "bond_dissociation_enthalpy_ev": 3.787}
{"bond": "C-O", "radicals_formed": "C[O] + O=[C]c1ccccc1F", "bond_dissociation_enthalpy_ev": 4.304}
{"bond": "C-C", "radicals_formed": "CO[C]=O + Fc1[c]cccc1", "bond_dissociation_enthalpy_ev": 4.610}
{"bond": "C-F", "radicals_formed": "COC(=O)c1[c]cccc1 + [F]", "bond_dissociation_enthalpy_ev": 5.363}
{"bond": "C-H", "radicals_formed": "[CH2]OC(=O)c1ccccc1F + [H]", "bond_dissociation_enthalpy_ev": 4.309}
{"bond": "C-H", "radicals_formed": "COC(=O)c1[c]cccc1F + [H]", "bond_dissociation_enthalpy_ev": 4.961}
{"bond": "C-H", "radicals_formed": "COC(=O)c1c[c]ccc1F + [H]", "bond_dissociation_enthalpy_ev": 4.941}
{"bond": "C-H", "radicals_formed": "COC(=O)c1cc[c]cc1F + [H]", "bond_dissociation_enthalpy_ev": 4.905}
{"bond": "C-H", "radicals_formed": "COC(=O)c1ccc[c]c1F + [H]", "bond_dissociation_enthalpy_ev": 5.002}

CC(=O)CCC(C)C(C)(C)C

{"bond": "C-C", "radicals_formed": "[CH3] + CC(CC[C]=O)C(C)(C)C", "bond_dissociation_enthalpy_ev": 3.664}
{"bond": "C-C", "radicals_formed": "C[C]=O + [CH2]CC(C)C(C)(C)C", "bond_dissociation_enthalpy_ev": 3.624}
{"bond": "C-C", "radicals_formed": "[CH2]C(C)=O + [CH2]C(C)C(C)(C)C", "bond_dissociation_enthalpy_ev": 3.600}
{"bond": "C-C", "radicals_formed": "[CH2]CC(C)=O + C[CH]C(C)(C)C", "bond_dissociation_enthalpy_ev": 3.723}
{"bond": "C-C", "radicals_formed": "CC(=O)CC[CH]C(C)(C)C + [CH3]", "bond_dissociation_enthalpy_ev": 3.738}
{"bond": "C-C", "radicals_formed": "C[CH]CCC(C)=O + C[C](C)C", "bond_dissociation_enthalpy_ev": 3.572}
{"bond": "C-C", "radicals_formed": "C[C](C)C(C)CCC(C)=O + [CH3]", "bond_dissociation_enthalpy_ev": 3.669}
{"bond": "C-H", "radicals_formed": "[CH2]C(=O)CCC(C)C(C)(C)C + [H]", "bond_dissociation_enthalpy_ev": 4.179}
{"bond": "C-H", "radicals_formed": "CC(=O)[CH]CC(C)C(C)(C)C + [H]", "bond_dissociation_enthalpy_ev": 3.963}
{"bond": "C-H", "radicals_formed": "CC(=O)C[CH]C(C)C(C)(C)C + [H]", "bond_dissociation_enthalpy_ev": 4.278}
{"bond": "C-H", "radicals_formed": "C[C](CCC(C)=O)C(C)(C)C + [H]", "bond_dissociation_enthalpy_ev": 4.207}
{"bond": "C-H", "radicals_formed": "[CH2]C(CCC(C)=O)C(C)(C)C + [H]", "bond_dissociation_enthalpy_ev": 4.343}
{"bond": "C-H", "radicals_formed": "[CH2]C(C)(C)C(C)CCC(C)=O + [H]", "bond_dissociation_enthalpy_ev": 4.390}

CSCC(=O)C(=O)CN

{"bond": "C-S", "radicals_formed": "[CH3] + NCC(=O)C(=O)C[S]", "bond_dissociation_enthalpy_ev": 3.278}
{"bond": "C-S", "radicals_formed": "C[S] + [CH2]C(=O)C(=O)CN", "bond_dissociation_enthalpy_ev": 2.885}
{"bond": "C-C", "radicals_formed": "[CH2]SC + NCC(=O)[C]=O", "bond_dissociation_enthalpy_ev": 3.327}
{"bond": "C-C", "radicals_formed": "CSC[C]=O + NC[C]=O", "bond_dissociation_enthalpy_ev": 3.205}
{"bond": "C-C", "radicals_formed": "CSCC(=O)[C]=O + [CH2]N", "bond_dissociation_enthalpy_ev": 3.335}
{"bond": "C-N", "radicals_formed": "[CH2]C(=O)C(=O)CSC + [NH2]", "bond_dissociation_enthalpy_ev": 3.434}
{"bond": "C-H", "radicals_formed": "[CH2]SCC(=O)C(=O)CN + [H]", "bond_dissociation_enthalpy_ev": 4.114}
{"bond": "C-H", "radicals_formed": "CS[CH]C(=O)C(=O)CN + [H]", "bond_dissociation_enthalpy_ev": 3.550}
{"bond": "C-H", "radicals_formed": "CSCC(=O)C(=O)[CH]N + [H]", "bond_dissociation_enthalpy_ev": 3.115}
{"bond": "N-H", "radicals_formed": "CSCC(=O)C(=O)C[NH] + [H]", "bond_dissociation_enthalpy_ev": 4.370}

CCC=CCSC

{"bond": "C-C", "radicals_formed": "[CH3] + [CH2]C=CCSC", "bond_dissociation_enthalpy_ev": 3.246}
{"bond": "C-C", "radicals_formed": "[CH2]C + [CH]=CCSC", "bond_dissociation_enthalpy_ev": 4.371}
{"bond": "C-C", "radicals_formed": "[CH]=CCC + [CH2]SC", "bond_dissociation_enthalpy_ev": 4.112}
{"bond": "C-S", "radicals_formed": "[CH2]C=CCC + C[S]", "bond_dissociation_enthalpy_ev": 2.582}
{"bond": "C-S", "radicals_formed": "CCC=CC[S] + [CH3]", "bond_dissociation_enthalpy_ev": 3.243}
{"bond": "C-H", "radicals_formed": "[CH2]CC=CCSC + [H]", "bond_dissociation_enthalpy_ev": 4.407}
{"bond": "C-H", "radicals_formed": "C[CH]C=CCSC + [H]", "bond_dissociation_enthalpy_ev": 3.673}
{"bond": "C-H", "radicals_formed": "CC[C]=CCSC + [H]", "bond_dissociation_enthalpy_ev": 4.706}
{"bond": "C-H", "radicals_formed": "CCC=[C]CSC + [H]", "bond_dissociation_enthalpy_ev": 4.761}
{"bond": "C-H", "radicals_formed": "CCC=C[CH]SC + [H]", "bond_dissociation_enthalpy_ev": 3.593}
{"bond": "C-H", "radicals_formed": "[CH2]SCC=CCC + [H]", "bond_dissociation_enthalpy_ev": 4.070}

CCNC(=O)C(N)Cc1ccccc1

{"bond": "C-C", "radicals_formed": "[CH3] + [CH2]NC(=O)C(N)Cc1ccccc1", "bond_dissociation_enthalpy_ev": 3.609}
{"bond": "C-N", "radicals_formed": "[CH2]C + [NH]C(=O)C(N)Cc1ccccc1", "bond_dissociation_enthalpy_ev": 4.307}
{"bond": "C-N", "radicals_formed": "CC[NH] + NC([C]=O)Cc1ccccc1", "bond_dissociation_enthalpy_ev": 4.301}
{"bond": "C-C", "radicals_formed": "CCN[C]=O + N[CH]Cc1ccccc1", "bond_dissociation_enthalpy_ev": 3.644}
{"bond": "C-N", "radicals_formed": "CCNC(=O)[CH]Cc1ccccc1 + [NH2]", "bond_dissociation_enthalpy_ev": 3.654}
{"bond": "C-C", "radicals_formed": "CCNC(=O)[CH]N + [CH2]c1ccccc1", "bond_dissociation_enthalpy_ev": 2.953}
{"bond": "C-C", "radicals_formed": "[CH2]C(N)C(=O)NCC + [c]1ccccc1", "bond_dissociation_enthalpy_ev": 4.563}
{"bond": "C-H", "radicals_formed": "[CH2]CNC(=O)C(N)Cc1ccccc1 + [H]", "bond_dissociation_enthalpy_ev": 4.434}
{"bond": "C-H", "radicals_formed": "C[CH]NC(=O)C(N)Cc1ccccc1 + [H]", "bond_dissociation_enthalpy_ev": 4.011}
{"bond": "N-H", "radicals_formed": "CC[N]C(=O)C(N)Cc1ccccc1 + [H]", "bond_dissociation_enthalpy_ev": 4.725}
{"bond": "C-H", "radicals_formed": "CCNC(=O)[C](N)Cc1ccccc1 + [H]", "bond_dissociation_enthalpy_ev": 3.675}
{"bond": "N-H", "radicals_formed": "CCNC(=O)C([NH])Cc1ccccc1 + [H]", "bond_dissociation_enthalpy_ev": 4.378}
{"bond": "C-H", "radicals_formed": "CCNC(=O)C(N)[CH]c1ccccc1 + [H]", "bond_dissociation_enthalpy_ev": 3.960}
{"bond": "C-H", "radicals_formed": "CCNC(=O)C(N)Cc1[c]cccc1 + [H]", "bond_dissociation_enthalpy_ev": 4.851}
{"bond": "C-H", "radicals_formed": "CCNC(=O)C(N)Cc1c[c]ccc1 + [H]", "bond_dissociation_enthalpy_ev": 4.876}
{"bond": "C-H", "radicals_formed": "CCNC(=O)C(N)Cc1cc[c]cc1 + [H]", "bond_dissociation_enthalpy_ev": 4.891}